# Calculated conformers (gas phase, atoms numbered as in the SMILES, hydrogens last, ±0.4 kJ/mol)

## NS(=O)(=O)CN/C=C/c1ccccn1

conformer,shape,ΔE (kJ/mol)
1,H15-N1-S2-O3 -125°; N1-S2-C5-N6 68°; S2-C5-N6-C7 -77°; C5-N6-C7-C8 152°; C7-C8-C9-C10 -179°,0.00
2,H15-N1-S2-O3 144°; N1-S2-C5-N6 71°; S2-C5-N6-C7 -90°; C5-N6-C7-C8 -7°; C7-C8-C9-C10 -180°,4.59
3,H15-N1-S2-O3 1°; N1-S2-C5-N6 -54°; S2-C5-N6-C7 -85°; C5-N6-C7-C8 1°; C7-C8-C9-C10 -174°,6.06
4,H15-N1-S2-O3 130°; N1-S2-C5-N6 -175°; S2-C5-N6-C7 -80°; C5-N6-C7-C8 157°; C7-C8-C9-C10 177°,7.68
5,H15-N1-S2-O3 1°; N1-S2-C5-N6 -169°; S2-C5-N6-C7 -84°; C5-N6-C7-C8 -3°; C7-C8-C9-C10 -175°,8.05

## NS(=O)(=O)CN/C=C\c1ccccn1

conformer,shape,ΔE (kJ/mol)
1,H15-N1-S2-O3 6°; N1-S2-C5-N6 62°; S2-C5-N6-C7 -87°; C5-N6-C7-C8 162°; C7-C8-C9-C10 -178°; hydrogen bond N6-H···N14 1.97 Å,0.00
2,H15-N1-S2-O3 -177°; N1-S2-C5-N6 57°; S2-C5-N6-C7 -87°; C5-N6-C7-C8 157°; C7-C8-C9-C10 -177°; hydrogen bond N6-H···N14 1.97 Å,1.79
3,H15-N1-S2-O3 -129°; N1-S2-C5-N6 180°; S2-C5-N6-C7 79°; C5-N6-C7-C8 -164°; C7-C8-C9-C10 178°; hydrogen bond N6-H···N14 1.97 Å,5.01

## CC(=O)O[C@H](Br)Cc1ccc(C(F)(F)F)cc1

conformer,shape,ΔE (kJ/mol)
1,C1-C2-O4-C5 179°; C2-O4-C5-Br6 -88°; O4-C5-C7-C8 -66°; C5-C7-C8-C9 -83°; C10-C11-C12-F13 -87°,0.00
2,C1-C2-O4-C5 179°; C2-O4-C5-Br6 -88°; O4-C5-C7-C8 -66°; C5-C7-C8-C9 -87°; C10-C11-C12-F13 -104°,0.00
3,C1-C2-O4-C5 176°; C2-O4-C5-Br6 -82°; O4-C5-C7-C8 57°; C5-C7-C8-C9 -83°; C10-C11-C12-F13 154°,3.68
4,C1-C2-O4-C5 178°; C2-O4-C5-Br6 -150°; O4-C5-C7-C8 -172°; C5-C7-C8-C9 -102°; C10-C11-C12-F13 -90°,6.19
5,C1-C2-O4-C5 178°; C2-O4-C5-Br6 -152°; O4-C5-C7-C8 52°; C5-C7-C8-C9 -87°; C10-C11-C12-F13 -56°,9.19

## Cc1ccc([C@H]2CCC=C[C@H]2C(C)C)cc1

conformer,shape,ΔE (kJ/mol)
1,C4-C5-C6-C7 -86°; C10-C11-C12-C13 -61°,0.00
2,C4-C5-C6-C7 -84°; C10-C11-C12-C13 179°,0.03
3,C4-C5-C6-C7 -22°; C10-C11-C12-C13 -63°,2.84
4,C4-C5-C6-C7 -29°; C10-C11-C12-C13 -144°,5.43
5,C4-C5-C6-C7 -71°; C10-C11-C12-C13 57°,8.31

## Cc1ccc([C@H]2CCC=C[C@@H]2C(C)C)cc1

conformer,shape,ΔE (kJ/mol)
1,C4-C5-C6-C7 119°; C10-C11-C12-C13 69°,0.00
2,C4-C5-C6-C7 -66°; C10-C11-C12-C13 162°,4.32
3,C4-C5-C6-C7 -68°; C10-C11-C12-C13 164°,4.57
4,C4-C5-C6-C7 88°; C10-C11-C12-C13 163°,7.23
5,C4-C5-C6-C7 -98°; C10-C11-C12-C13 38°,7.38

## CCC[C@H](CC=O)NC(C)=O

conformer,shape,ΔE (kJ/mol)
1,C1-C2-C3-C4 63°; C2-C3-C4-C5 -175°; C3-C4-C5-C6 -69°; C4-C5-C6-O7 -8°; C3-C4-N8-C9 -113°; hydrogen bond N8-H···O7 2.25 Å,0.00
2,C1-C2-C3-C4 179°; C2-C3-C4-C5 -171°; C3-C4-C5-C6 -66°; C4-C5-C6-O7 -5°; C3-C4-N8-C9 -155°,2.10
3,C1-C2-C3-C4 -172°; C2-C3-C4-C5 -60°; C3-C4-C5-C6 -66°; C4-C5-C6-O7 -11°; C3-C4-N8-C9 -95°; hydrogen bond N8-H···O7 2.24 Å,3.58
4,C1-C2-C3-C4 -56°; C2-C3-C4-C5 -57°; C3-C4-C5-C6 -66°; C4-C5-C6-O7 -12°; C3-C4-N8-C9 -93°; hydrogen bond N8-H···O7 2.24 Å,4.94
5,C1-C2-C3-C4 179°; C2-C3-C4-C5 -170°; C3-C4-C5-C6 72°; C4-C5-C6-O7 1°; C3-C4-N8-C9 -164°,7.11